# Geometry (calculated, isolated molecules, Å, at the energy minimum)

34
C10H16FN4O2P
H 2.6362 -1.7129 2.2755
O 0.0195 -1.9811 1.6368
H -2.4644 1.6190 3.0765
H -2.0802 -2.7883 -2.7926
F -1.8118 -1.2011 -5.1397
P 1.2921 0.5535 -1.4080
H -0.4200 2.3014 -1.2960
C 0.7250 -1.1856 2.6022
H 0.6899 -1.8127 3.4890
N 0.0602 -0.3307 -2.2989
C -1.2236 -1.0838 -3.9471
C -0.6197 -1.4472 -1.8409
H 0.9012 2.5602 -0.1346
H -2.1367 1.4998 4.8042
C -1.6835 1.4590 3.8188
H -0.9427 2.2497 3.7177
C 0.2471 1.8120 -0.5865
H 0.5338 0.8943 2.6553
H 2.0843 -0.5542 1.2680
H 2.7114 2.2305 -2.3012
N 0.0223 -1.2901 0.4305
H 2.4446 0.9807 -3.5122
H -0.3351 1.3303 0.1967
H 0.0753 0.6873 -4.2047
C -1.4243 -1.9378 -2.8531
C -0.5411 -1.9658 -0.4983
C -1.0996 0.0841 3.6090
C 1.9529 1.5946 -2.7597
N 0.0321 0.0461 2.8443
H 1.2077 2.2352 -3.2302
C -0.3241 -0.1093 -3.6086
H -0.9865 -2.9358 -0.2970
O -1.6120 -0.9237 4.0540
N 2.0699 -0.8777 2.2308
SMILES: CC(=O)N[C@H](N)O/N=C/c1cc(F)cn1P(C)C

34
C10H16FN4O2P
H -1.3079 -3.6771 -1.1363
N -0.3754 -3.8491 -1.4943
H -0.8459 3.2744 2.2751
C -0.6146 -1.0943 -5.2982
H 1.3094 -1.0064 1.8358
C 0.7101 -0.8207 0.9550
C -1.2666 2.1998 0.3828
H -1.0789 0.8232 4.6615
C -0.0238 0.4227 0.8902
P 0.9638 1.1408 3.4058
O -0.0084 -1.5255 -1.0296
C -0.8389 0.9522 -0.0966
H 0.1833 1.5898 5.6294
C -0.7339 2.4304 1.6205
O 1.2429 -0.8647 -3.8030
C 0.1918 -2.6190 -1.9432
H 1.3043 3.5794 3.2947
H 1.2641 -2.7260 -2.0909
H 2.4913 2.7515 4.3207
F -2.0737 3.0383 -0.2708
H -1.2839 -1.9100 -5.5645
H -1.0745 0.4940 -1.0366
C 0.1667 -1.3737 -4.0389
H -0.7484 2.5589 4.4748
H 2.6403 2.6646 2.5633
H -1.2289 -2.7698 -3.4600
N 0.7701 -1.7749 0.0951
N -0.4495 -2.2169 -3.1532
N 0.0370 1.3352 1.9461
C -0.2990 1.5823 4.6514
C 1.9300 2.6923 3.3876
H 0.0828 -0.9075 -6.1084
H 0.1748 -4.1984 -0.7220
H -1.2104 -0.1959 -5.1432
SMILES: CC(=O)N[C@H](N)O/N=C\c1cc(F)cn1P(C)C

27
C10H10F4N2O
H -0.5260 -1.2210 1.8153
C 0.8226 1.8246 2.4648
H -0.4570 -0.1591 -5.0815
C 0.1243 0.6426 2.6652
F 1.8155 1.3852 -0.9688
H 0.9293 2.5376 3.2678
F -0.0874 1.1615 4.9524
C 1.2435 1.1407 0.2215
H 1.3871 -1.2657 -1.1457
H 1.9640 2.9748 1.0324
H -1.1940 -2.1331 -0.1750
C 0.3952 -1.0204 -0.7630
C 0.5350 -0.0467 0.3851
N -0.2030 -2.2632 -0.3408
F -1.8592 0.5111 3.9178
C -0.0141 -0.2868 1.6377
N -0.3279 -0.3549 -1.8464
O 0.2345 -1.9588 -3.3225
C -1.0331 -0.1086 -4.1624
H -0.6875 0.5724 -1.7093
F -0.3103 -0.9044 4.3800
C 1.3980 2.0762 1.2252
H -1.1973 0.9308 -3.8870
H -0.1184 -2.9188 -1.1075
H -1.9977 -0.5807 -4.3423
C -0.5281 0.3541 3.9840
C -0.3081 -0.8895 -3.0968
SMILES: CC(=O)N[C@H](N)c1cc(C(F)(F)F)ccc1F

24
C7H10N4O3
C -2.7545 0.9972 -0.1403
C 2.6410 -0.2517 -1.1361
O -3.4114 -0.1132 3.1992
H 3.7620 -1.4974 -2.4352
N 1.1012 -0.8227 1.5023
C -1.4328 0.9228 -0.6338
H 3.5303 0.1447 -3.0169
O 3.4582 0.0761 -0.2929
H 0.6516 -0.6047 -1.5375
O -4.8657 0.6852 1.7864
H -1.0936 1.2327 -1.6069
H -1.1052 -0.2161 2.3303
N -1.4233 0.1672 1.4547
N 1.3048 -0.2272 -0.8738
H 2.1957 -1.0175 -3.1244
N -3.7336 0.3549 2.1086
C -2.6992 0.5226 1.1484
C -0.6365 0.4060 0.3758
H -3.6386 1.3463 -0.6413
C 0.8348 0.1388 0.4509
H 2.0997 -0.8549 1.6631
H 1.3677 1.0488 0.7285
C 3.0394 -0.6900 -2.5212
H 0.8081 -1.7481 1.2123
SMILES: CC(=O)N[C@H](N)c1ccc([N+](=O)[O-])[nH]1

45
C15H24FN3O2
H 1.1386 0.5254 2.3168
H -4.3950 -1.1173 1.4022
H 2.4161 -1.3220 1.1874
N -1.9355 3.1955 -0.0261
H -3.5476 2.3362 0.9165
N 1.4012 0.8402 -2.1793
H -1.7189 -1.9349 2.2207
H -4.4803 0.3487 0.3467
H -0.8659 -1.2939 -1.7599
C -4.0377 -0.1062 1.2331
H 0.9494 -0.5693 -0.2602
C 0.4162 -0.2263 2.6339
H -0.8086 -3.2106 1.4026
H -0.2105 3.8353 -0.9303
C 0.2832 -1.3303 1.5868
N 2.3528 1.3258 -0.0486
C -1.9923 0.8836 0.5856
C -0.7094 2.9808 -0.4893
H 1.5565 2.7275 -1.4212
H 3.2609 1.4691 -0.4791
H -0.3923 -2.7501 3.0457
C 2.4149 -0.0583 -4.1993
C 2.4709 0.8705 -3.0141
H 1.5393 -0.7037 -4.1940
F -4.4083 0.6541 2.3183
H 2.3008 1.9560 0.7435
H 2.4122 0.5420 -5.1066
C -0.7765 -1.7030 -0.7508
H 1.9101 -2.5131 2.3987
C -0.0441 1.7548 -0.4369
C 1.6377 -2.0360 1.4563
H -0.5381 0.2655 2.8237
C -0.6903 0.6438 0.1298
C 1.3467 1.7278 -1.0308
H 1.6035 -2.8123 0.6891
C -2.5626 2.1504 0.5126
O -2.6638 -0.1846 1.1319
H -0.2343 -2.6454 -0.8241
H 3.3149 -0.6679 -4.2051
O 3.4170 1.6157 -2.8125
C -0.0352 -0.7283 0.1695
H 0.7645 -0.6537 3.5753
H -1.7813 -1.9138 -0.3939
H 0.6519 0.1952 -2.3481
C -0.7309 -2.3631 2.0834
SMILES: CC(=O)N[C@H](N)c1cncc(OCF)c1[C@H](C)C(C)(C)C

24
C7H10N4O2S
H -1.5694 4.6851 -0.8822
H 3.2121 0.2680 1.8637
N 0.0870 -2.0237 -0.9437
H 0.5119 -2.8283 -0.4968
C -0.8861 0.1598 -0.4951
S -0.6241 4.0097 -0.2208
N 1.1007 -0.5247 0.6913
C -1.2229 2.4085 -0.6478
N -0.4912 1.3888 -0.1957
C 1.8341 -1.3618 1.4700
H -0.7283 -1.4862 0.8492
C 2.9892 -0.7391 2.2076
H -1.6461 -1.8836 -1.4927
O 1.5638 -2.5509 1.5561
H -2.9994 2.9950 -1.7270
C -2.3770 2.1772 -1.3885
N -2.7688 0.9486 -1.7187
C -0.1134 -1.0058 0.0816
C -2.0261 -0.0615 -1.2969
O -2.4149 -1.2889 -1.6488
H 0.7368 -1.6823 -1.6428
H 1.2264 0.4747 0.7233
H 2.7417 -0.7069 3.2671
H 3.8641 -1.3716 2.0876
SMILES: CC(=O)N[C@H](N)c1nc(S)cnc1O